**Geometry (calculated, isolated molecules, Å, at the energy minimum)**

33
C9H20NOPS
S 3.05 0.54 -2.35
H -0.08 1.08 3.29
C -1.49 1.25 -1.92
P -2.00 0.22 2.08
C 0.70 0.42 -1.02
H -3.01 1.37 -0.38
H -2.18 1.21 -2.76
H 2.03 -1.57 0.54
H -2.52 -0.27 -0.81
H 0.19 -0.62 2.88
C 2.67 -0.91 -0.04
C -0.55 0.11 3.20
H -1.20 2.30 -1.79
O 3.02 0.17 0.80
H -0.90 -0.18 4.19
C 1.93 -0.46 -1.30
C -1.16 0.74 0.51
H 0.65 -0.04 0.94
H 1.05 1.45 -0.85
H -1.38 -2.04 1.34
C -0.24 0.42 -2.21
C -2.16 0.75 -0.65
H -0.86 1.79 0.69
H -2.53 -2.05 2.70
H 1.62 -1.34 -1.85
H -0.54 -0.61 -2.41
H 3.89 -0.45 -2.66
N -0.00 -0.08 0.16
H -3.10 -1.70 1.07
H 3.55 -1.49 -0.33
H 3.54 0.78 0.26
H 0.28 0.80 -3.09
C -2.27 -1.57 1.76

Structure: CP(C)[C@@H]1CCC[C@H]([C@@H](S)CO)N1

21
C7H9N3O2
H -0.49 2.83 0.35
C -2.45 0.63 -0.28
H -0.50 -3.41 -0.83
H 0.13 1.67 1.53
N -1.04 0.81 0.02
C 1.22 -0.14 -0.05
H -1.57 2.10 1.55
O 2.98 1.19 0.58
N -0.75 -1.41 -0.49
C 1.99 -1.29 -0.07
N 1.94 1.12 -0.06
H 3.06 -1.19 0.07
C -0.19 -0.23 -0.18
C 0.01 -2.49 -0.56
C 1.38 -2.51 -0.30
O 1.49 2.03 -0.75
C -0.72 1.92 0.90
H -2.98 0.11 0.52
H 1.95 -3.43 -0.34
H -2.57 0.06 -1.20
H -2.89 1.62 -0.41

Structure: CN(C)c1ncccc1[N+](=O)[O-]

26
C12H12N2
C 0.49 -2.80 -0.34
H -0.10 2.00 1.82
H -0.14 3.83 -0.71
C -1.02 0.51 -0.36
H 0.97 2.47 -0.52
C -1.98 -0.26 -0.96
C 2.14 -1.34 0.71
H 1.65 0.73 0.91
C 1.72 -2.61 0.26
H -1.84 1.77 1.93
C -1.10 1.98 -0.11
H -2.08 2.31 -0.48
N 3.30 -4.64 0.58
H -1.18 3.37 1.56
C -1.05 2.30 1.39
N -1.57 -1.57 -1.04
C -0.32 -1.68 -0.49
H -2.94 0.04 -1.34
H -2.10 -2.32 -1.44
C -0.03 2.75 -0.87
H -0.08 2.55 -1.93
C 2.59 -3.74 0.44
H 0.18 -3.78 -0.68
H 3.11 -1.24 1.17
C 0.06 -0.39 -0.05
C 1.32 -0.24 0.56

Structure: CC(C)c1c[nH]c2cc(C#N)ccc12